Distorted molecules: calculated positions (Å) and forces (eV/Å, ±0.009); atoms in the order of the SMILES, hydrogens last

O=[N+]([O-])C1=CCCC1:

Energy above the relaxed shape: 4.122 eV

atom x y z Fx Fy Fz
O1 -2.709 0.585 -1.160 -4.152 -0.437 -1.637
N2 -1.703 1.239 -0.912 -3.732 1.852 -1.553
O3 -1.580 2.439 -1.112 0.586 -0.009 0.161
C4 -0.945 0.350 -0.409 14.775 5.852 3.546
C5 0.607 1.059 -0.124 -4.242 -2.367 -0.561
C6 1.555 0.014 0.390 -0.772 0.264 -0.296
C7 0.622 -1.153 0.781 -0.078 0.785 -0.134
C8 -0.673 -0.947 -0.029 -2.029 -4.315 0.335
H9 0.860 2.086 -0.336 -0.110 0.112 -0.082
H10 2.158 0.368 1.225 -0.017 0.043 -0.009
H11 2.250 -0.268 -0.407 0.010 -0.014 -0.047
H12 0.390 -1.077 1.842 -0.053 -0.003 -0.006
H13 1.072 -2.127 0.609 -0.169 -0.005 -0.099
H14 -0.689 -1.529 -0.952 0.009 -0.611 0.093
H15 -1.571 -1.201 0.528 -0.027 -1.147 0.290

Bond to hydrogen, length, relaxed length, force on H away from its neighbour:
C5–H9 1.079 1.079 0.097
C6–H10 1.089 1.089 -0.002
C6–H11 1.094 1.094 0.044
C7–H12 1.089 1.089 0.005
C7–H13 1.087 1.087 -0.050
C8–H14 1.091 1.091 0.247
C8–H15 1.087 1.087 0.439

CC(C)COC(=O)/C=C/CCl:

Energy above the relaxed shape: 1.596 eV

atom x y z Fx Fy Fz
C1 -1.445 3.065 1.077 -4.876 -3.102 -1.200
C2 -0.926 1.942 0.227 -0.957 -1.721 1.437
C3 -0.873 2.264 -1.254 4.354 0.924 2.241
C4 0.441 1.492 0.896 -3.514 -0.853 -2.196
O5 0.895 0.411 0.148 0.736 -4.638 -0.440
C6 0.445 -0.941 0.515 -1.540 3.218 2.536
O7 -0.381 -1.092 1.433 2.007 0.220 -2.302
C8 1.112 -1.977 -0.246 0.243 -1.955 -1.547
C9 0.736 -3.299 -0.096 1.068 4.299 0.410
C10 1.247 -4.483 -0.735 1.468 0.072 -0.506
Cl11 2.437 -4.129 -2.046 -0.380 -0.194 0.326
H12 -0.844 3.829 1.095 3.433 4.390 -0.004
H13 -2.421 3.385 0.619 0.803 0.029 0.545
H14 -1.675 2.787 2.087 0.006 -0.407 0.520
H15 -1.693 1.086 0.311 1.322 0.887 0.197
H16 -1.743 2.594 -1.645 -2.931 0.418 -1.276
H17 -0.353 1.486 -1.747 -0.171 -1.016 -0.914
H18 -0.167 3.113 -1.372 -0.258 -0.058 0.002
H19 1.125 2.253 0.685 1.248 1.205 0.469
H20 0.252 1.175 1.898 0.155 0.321 0.842
H21 1.820 -1.669 -1.033 -0.344 -0.166 0.704
H22 -0.008 -3.391 0.638 -1.021 -0.688 0.949
H23 1.759 -5.132 -0.027 -0.176 -0.082 -0.077
H24 0.401 -4.946 -1.160 -0.676 -1.101 -0.714

Bond to hydrogen, length, relaxed length, force on H away from its neighbour:
C1–H12 0.972 1.091 5.572
C1–H13 1.125 1.089 -0.911
C1–H14 1.073 1.089 0.594
C2–H15 1.152 1.093 -1.524
C3–H16 1.009 1.089 3.157
C3–H17 1.058 1.089 1.089
C3–H18 1.110 1.092 -0.209
C4–H19 1.045 1.089 1.600
C4–H20 1.068 1.089 0.667
C8–H21 1.102 1.080 -0.770
C9–H22 1.049 1.086 1.448
C10–H23 1.088 1.088 -0.084
C10–H24 1.054 1.087 1.314